## Calculated conformers (gas phase, atoms numbered as in the SMILES, hydrogens last, machine-learned potential, ±0.4 kJ/mol)

### Cc1nsc(Cl)c1C(F)(F)B(O)O

conformer	shape	energy above the lowest (kJ/mol)
1	C5-C7-C8-F9 37°; C7-C8-B11-O12 -68°; C8-B11-O12-H17 179°; C8-B11-O13-H18 3°	0.0
2	C5-C7-C8-F9 -114°; C7-C8-B11-O12 -101°; C8-B11-O12-H17 -1°; C8-B11-O13-H18 1°	3.8
3	C5-C7-C8-F9 43°; C7-C8-B11-O12 -107°; C8-B11-O12-H17 -6°; C8-B11-O13-H18 2°	6.2
4	C5-C7-C8-F9 -153°; C7-C8-B11-O12 -97°; C8-B11-O12-H17 176°; C8-B11-O13-H18 -177°	21.2

### CC(C)c1c(O)cccc1Br

conformer	shape	energy above the lowest (kJ/mol)
1	C1-C2-C4-C5 -63°; C4-C5-O6-H19 180°	0.0
2	C1-C2-C4-C5 115°; C4-C5-O6-H19 -1°	11.7

### CP(C)(=O)C/C=C/Cc1ccccc1

conformer	shape	energy above the lowest (kJ/mol)
1	C1-P2-C5-C6 72°; P2-C5-C6-C7 -105°; C6-C7-C8-C9 -109°; C7-C8-C9-C10 -110°	0.0
2	C1-P2-C5-C6 71°; P2-C5-C6-C7 -107°; C6-C7-C8-C9 -110°; C7-C8-C9-C10 68°	0.0
3	C1-P2-C5-C6 49°; P2-C5-C6-C7 109°; C6-C7-C8-C9 6°; C7-C8-C9-C10 84°	1.8
4	C1-P2-C5-C6 -50°; P2-C5-C6-C7 -99°; C6-C7-C8-C9 -112°; C7-C8-C9-C10 -103°	1.8

### CP(C)(=O)C/C=C\Cc1ccccc1

conformer	shape	energy above the lowest (kJ/mol)
1	C1-P2-C5-C6 -57°; P2-C5-C6-C7 -87°; C6-C7-C8-C9 134°; C7-C8-C9-C10 96°	0.0
2	C1-P2-C5-C6 -65°; P2-C5-C6-C7 123°; C6-C7-C8-C9 -76°; C7-C8-C9-C10 -52°	2.2
3	C1-P2-C5-C6 -63°; P2-C5-C6-C7 -78°; C6-C7-C8-C9 -48°; C7-C8-C9-C10 -55°	3.8
4	C1-P2-C5-C6 -63°; P2-C5-C6-C7 98°; C6-C7-C8-C9 119°; C7-C8-C9-C10 -64°	5.9

### Cc1ccc(CC(=O)/C=C/CC#N)cc1

conformer	shape	energy above the lowest (kJ/mol)
1	C4-C5-C6-C7 -67°; C5-C6-C7-O8 115°; C6-C7-C9-C10 -180°; C9-C10-C11-C12 -1°	0.0
2	C4-C5-C6-C7 64°; C5-C6-C7-O8 -112°; C6-C7-C9-C10 180°; C9-C10-C11-C12 2°	0.1
3	C4-C5-C6-C7 -134°; C5-C6-C7-O8 -106°; C6-C7-C9-C10 -3°; C9-C10-C11-C12 -1°	4.5
4	C4-C5-C6-C7 47°; C5-C6-C7-O8 -105°; C6-C7-C9-C10 -3°; C9-C10-C11-C12 -1°	4.6
5	C4-C5-C6-C7 -97°; C5-C6-C7-O8 -2°; C6-C7-C9-C10 -179°; C9-C10-C11-C12 0°	5.6

### Cc1cc(S)[nH]n1

conformer	shape	energy above the lowest (kJ/mol)
1	C3-C4-S5-H12 -92°	0.0
2	C3-C4-S5-H12 -2°	10.8